Bond dissociation enthalpy by substituent, computed (isolated molecules, 298.15 K, ±2 kJ/mol):

substituent      molecule               product                    bond dissociation enthalpy (kJ/mol)
hydroxy          NC(O)C(=O)OCCl         N[CH]O + O=[C]OCCl         370.1
chloro           NC(Cl)C(=O)OCCl        N[CH]Cl + O=[C]OCCl        358.0
ethyl            CCC(N)C(=O)OCCl        CC[CH]N + O=[C]OCCl        369.0
methylthio       CSC(N)C(=O)OCCl        CS[CH]N + O=[C]OCCl        353.3
fluoro           NC(F)C(=O)OCCl         N[CH]F + O=[C]OCCl         375.6
carbamoyl        NC(=O)C(N)C(=O)OCCl    N[CH]C(N)=O + O=[C]OCCl    317.9
methyl           CC(N)C(=O)OCCl         C[CH]N + O=[C]OCCl         366.2
hydroxymethyl    NC(CO)C(=O)OCCl        N[CH]CO + O=[C]OCCl        370.4
amino            NC(N)C(=O)OCCl         N[CH]N + O=[C]OCCl         359.0
acetamido        CC(=O)NC(N)C(=O)OCCl   CC(=O)N[CH]N + O=[C]OCCl   358.6
methoxy          COC(N)C(=O)OCCl        CO[CH]N + O=[C]OCCl        363.5
aminomethyl      NCC(N)C(=O)OCCl        N[CH]CN + O=[C]OCCl        361.9
acetoxy          CC(=O)OC(N)C(=O)OCCl   CC(=O)O[CH]N + O=[C]OCCl   366.1
methoxycarbonyl  COC(=O)C(N)C(=O)OCCl   COC(=O)[CH]N + O=[C]OCCl   301.2
H                NCC(=O)OCCl            [CH2]N + O=[C]OCCl         359.9
mercapto         NC(S)C(=O)OCCl         N[CH]S + O=[C]OCCl         349.2
dimethylamino    CN(C)C(N)C(=O)OCCl     CN(C)[CH]N + O=[C]OCCl     360.0
phenyl           NC(C(=O)OCCl)c1ccccc1  N[CH]c1ccccc1 + O=[C]OCCl  311.5
isopropyl        CC(C)C(N)C(=O)OCCl     CC(C)[CH]N + O=[C]OCCl     365.2
cyclopropyl      NC(C(=O)OCCl)C1CC1     N[CH]C1CC1 + O=[C]OCCl     359.7

substituent     molecule                  product                             bond dissociation enthalpy (kJ/mol)
acetamido       C=CCC(C)NC(C)=O           [CH2]C(CC=C)NC(C)=O + [H]           427.4
carbamoyl       C=CCC(C)C(N)=O            [CH2]C(CC=C)C(N)=O + [H]            427.3
azidocarbonyl   C=CCC(C)C(=O)N=[N+]=[N-]  [CH2]C(CC=C)C(=O)N=[N+]=[N-] + [H]  427.1
amino           C=CCC(C)N                 [CH2]C(N)CC=C + [H]                 429.7
vinyl           C=CCC(C)C=C               [CH2]C(C=C)CC=C + [H]               428.0
methylthio      C=CCC(C)SC                [CH2]C(CC=C)SC + [H]                422.7
acetoxy         C=CCC(C)OC(C)=O           [CH2]C(CC=C)OC(C)=O + [H]           431.6
tert-butyl      C=CCC(C)C(C)(C)C          [CH2]C(CC=C)C(C)(C)C + [H]          422.4
phenyl          C=CCC(C)c1ccccc1          [CH2]C(CC=C)c1ccccc1 + [H]          425.1
formyl          C=CCC(C)C=O               [CH2]C(C=O)CC=C + [H]               426.6
nitrosooxy      C=CCC(C)ON=O              [CH2]C(CC=C)ON=O + [H]              430.4
carboxy         C=CCC(C)C(=O)O            [CH2]C(CC=C)C(=O)O + [H]            427.7
azido           C=CCC(C)N=[N+]=[N-]       [CH2]C(CC=C)N=[N+]=[N-] + [H]       429.9
methylsulfonyl  C=CCC(C)S(C)(=O)=O        [CH2]C(CC=C)S(C)(=O)=O + [H]        423.9
ethynyl         C#CC(C)CC=C               C#CC([CH2])CC=C + [H]               430.2
isopropyl       C=CCC(C)C(C)C             [CH2]C(CC=C)C(C)C + [H]             423.2
acetyl          C=CCC(C)C(C)=O            [CH2]C(CC=C)C(C)=O + [H]            423.6
cyano           C=CCC(C)C#N               [CH2]C(C#N)CC=C + [H]               431.6
ethyl           C=CCC(C)CC                [CH2]C(CC)CC=C + [H]                424.9
dimethylamino   C=CCC(C)N(C)C             [CH2]C(CC=C)N(C)C + [H]             424.9

substituent     molecule                     product                              bond dissociation enthalpy (kJ/mol)
fluoromethyl    O=CCC(CF)COc1ccccc1          O=CC[CH]CF + [CH2]Oc1ccccc1          369.3
methylsulfonyl  CS(=O)(=O)C(CC=O)COc1ccccc1  CS(=O)(=O)[CH]CC=O + [CH2]Oc1ccccc1  373.4
H               O=CCCCOc1ccccc1              [CH2]CC=O + [CH2]Oc1ccccc1           371.2
2-hydroxyethyl  O=CCC(CCO)COc1ccccc1         O=CC[CH]CCO + [CH2]Oc1ccccc1         363.8
chloromethyl    O=CCC(CCl)COc1ccccc1         O=CC[CH]CCl + [CH2]Oc1ccccc1         364.1
acetoxy         CC(=O)OC(CC=O)COc1ccccc1     CC(=O)O[CH]CC=O + [CH2]Oc1ccccc1     366.8